Calculated positions (Å) and forces (eV/Å, ±0.009), a distorted molecule. Atoms in the order of the SMILES, hydrogens last

C/C=C\c1ccc(C#N)cc1:

Energy above the relaxed shape: 3.263 eV

atom x y z Fx Fy Fz
C1 -0.605 1.237 -2.664 0.739 -2.147 -2.193
C2 -1.472 0.228 -2.095 -4.201 -0.766 -3.919
C3 -1.445 -0.501 -0.975 -4.705 -0.422 -5.113
C4 -0.519 -0.460 -0.014 3.387 1.383 4.121
C5 0.861 -0.217 -0.182 -1.050 -1.045 -3.389
C6 1.725 -0.125 0.859 2.988 -1.202 -3.499
C7 1.186 -0.398 2.080 9.393 1.410 3.636
C8 2.308 -0.320 3.244 -3.442 -0.593 -2.517
N9 2.960 -0.296 4.191 0.773 0.093 0.630
C10 -0.044 -0.543 2.380 -6.479 0.323 1.692
C11 -0.950 -0.424 1.271 -1.404 -1.990 3.708
H12 -0.019 1.500 -1.923 3.115 2.196 3.602
H13 0.124 0.894 -3.410 -0.261 -0.734 -0.012
H14 -0.987 2.056 -3.160 -1.671 1.653 -0.519
H15 -2.446 0.079 -2.869 2.392 0.003 2.469
H16 -2.390 -1.091 -0.928 1.099 0.188 0.746
H17 1.109 -0.358 -1.272 0.653 0.641 1.378
H18 2.856 -0.228 0.496 -2.438 0.691 1.720
H19 -0.376 -0.601 3.473 0.322 -0.075 -1.964
H20 -2.017 -0.599 1.543 0.791 0.391 -0.575